Tautomers (computed, isolated molecules, 298.15 K, ±0.016 eV)

tautomer A: tautomer B | ΔH (A to B) (eV) | ΔG (A to B) (eV) | B at equilibrium (%)
N#Cc1cc(=O)[nH][nH]1: N#Cc1cc(O)[nH]n1 | -0.296 | -0.308 | >99
N#CC1=NNC(=O)C1: N#Cc1cc(O)[nH]n1 | -0.007 | 0.001 | 49
N#Cc1cc(O)n[nH]1: N#Cc1cc(O)[nH]n1 | 0.111 | 0.105 | 2
N#CC1=NN=C(O)C1: N#Cc1cc(O)[nH]n1 | -0.605 | -0.611 | >99